## Bonds broken and formed, calculated (gas phase, 298.15 K, bond dissociation enthalpies in kcal/mol, machine-learned potential, ±0.6 kcal/mol)

Nc1ccc(CC(=O)CC(O)C=O)cc1 + CCl (chloromethane) -> CC(=O)Cc1ccc(N)cc1 + O=CC(O)CCl; broken C-C in Nc1ccc(CC(=O)CC(O)C=O)cc1 85.9, C-Cl in CCl (chloromethane) 83.6; formed C-C in CC(=O)Cc1ccc(N)cc1 84.8, C-Cl in O=CC(O)CCl 84.1; ΔH 169.5 - 168.9 = 0.6 kcal/mol

Nc1ccc(CC(=O)CC(O)CC(=O)O)cc1 + F (hydrogen fluoride) -> O=C(O)CC(O)CC(=O)CF + Nc1ccccc1 (aniline); broken C-C in Nc1ccc(CC(=O)CC(O)CC(=O)O)cc1 99.0, F-H in F (hydrogen fluoride) 136.3; formed C-F in O=C(O)CC(O)CC(=O)CF 102.7, C-H in Nc1ccccc1 (aniline) 113.6; ΔH 235.3 - 216.3 = 19.0 kcal/mol

O=C(CBr)CC(O)C(=O)O + BrBr (bromine) -> O=C(Br)CBr + O=C(O)C(O)CBr; broken C-C in O=C(CBr)CC(O)C(=O)O 85.1, Br-Br in BrBr (bromine) 46.0; formed C-Br in O=C(Br)CBr 65.8, C-Br in O=C(O)C(O)CBr 71.0; ΔH 131.1 - 136.8 = -5.7 kcal/mol